## Electron affinities of radicals (computed, gas phase, 298.15 K, ±0.5 kcal/mol)

radical: anion | electron affinity (kcal/mol)
- CCOC(=O)[N]C: CCOC(=O)[N-]C | 59.2
- CCOC(=O)[N]CCN: CCOC(=O)[N-]CCN | 63.0
- CCOC(=O)NCC[NH]: CCOC(=O)NCC[NH-] | 31.1
- CCOC(=O)[N]CCO: CCOC(=O)[N-]CCO | 68.5
- CCOC(=O)NCC[O]: CCOC(=O)NCC[O-] | 55.9